Isomers (calculated, gas phase, 298.15 K)

**C12H14BrN (±1 kJ/mol)**

isomer	relative enthalpy (kJ/mol)
Nc1ccc([C@H]2C=CCC[C@@H]2Br)cc1	0.0
Nc1ccc([C@H]2C=CCC[C@H]2Br)cc1	5.4

**C9H12ClF3O (±1 kJ/mol)**

isomer	relative enthalpy (kJ/mol)
C=C[C@H](CCl)C[C@@H](C=C)OC(F)(F)F	0.5
C=C[C@H](CCl)C[C@H](C=C)OC(F)(F)F	0.0

**C9H10N6O2S2 (±3 kJ/mol)**

isomer	relative enthalpy (kJ/mol)
CN(C)c1nncnc1C(=O)OCSc1csnn1	0.0
Cc1nnccc1S(=O)(=O)[C@H]1c2nsnc2N1CN	116.2